## Bond lengths and angles (calculated, gas phase, atoms numbered as in the SMILES, hydrogens last)

### C=C[C@@H]1C[C@](F)(Cl)CC[C@H]1OC

bond: length (Å)
- C1=C2: 1.333
- C2-C3: 1.502
- C3-C4: 1.527
- C4-C5: 1.512
- C5-F6: 1.377
- C5-Cl7: 1.788
- C5-C8: 1.511
- C8-C9: 1.524
- C9-C10: 1.524
- C10-O11: 1.415
- O11-C12: 1.410
- C10-C3: 1.531

angle: value (degrees)
- C1-C2-C3: 126.1
- C2-C3-C4: 112.8
- C2-C3-C10: 110.6
- C4-C3-C10: 110.2
- C3-C4-C5: 111.5
- C4-C5-F6: 108.7
- C4-C5-Cl7: 109.7
- C4-C5-C8: 113.1
- F6-C5-Cl7: 106.6
- F6-C5-C8: 108.6
- Cl7-C5-C8: 109.9
- C5-C8-C9: 109.9
- C8-C9-C10: 111.4
- C9-C10-O11: 111.1

### C=C[C@@H]1C[C@H](N)CC[C@@H]1OC(=O)c1cccnn1

bond: length (Å)
- C1=C2: 1.332
- C2-C3: 1.498
- C3-C4: 1.531
- C4-C5: 1.522
- C5-N6: 1.460
- C5-C7: 1.521
- C7-C8: 1.524
- C8-C9: 1.520
- C9-O10: 1.450
- O10-C11: 1.324
- C11=O12: 1.209
- C11-C13: 1.501
- C13:C14: 1.395
- C14:C15: 1.375
- C15:C16: 1.393
- C16:N17: 1.332
- N17:N18: 1.331
- C9-C3: 1.527
- N18:C13: 1.331

angle: value (degrees)
- C1-C2-C3: 124.0
- C2-C3-C4: 111.5
- C2-C3-C9: 111.5
- C4-C3-C9: 110.4
- C3-C4-C5: 111.6
- C4-C5-N6: 109.2
- C4-C5-C7: 110.0
- N6-C5-C7: 109.4
- C5-C7-C8: 111.2
- C7-C8-C9: 111.6
- C8-C9-O10: 109.7
- C8-C9-C3: 112.0
- O10-C9-C3: 105.8
- C9-O10-C11: 116.5